**Conformers of C#C/C=C\N(C)CC(F)(F)F, calculated (gas phase, atoms numbered as in the SMILES, hydrogens last, from a machine-learned potential, ±0.4 kJ/mol)**

{"conformer": "1", "shape": "C3-C4-N5-C6 3°; C4-N5-C7-C8 -84°; N5-C7-C8-F9 -61°", "relative_energy_kj_per_mol": 0.0}
{"conformer": "2", "shape": "C3-C4-N5-C6 169°; C4-N5-C7-C8 91°; N5-C7-C8-F9 68°", "relative_energy_kj_per_mol": 1.2}
{"conformer": "3", "shape": "C3-C4-N5-C6 -172°; C4-N5-C7-C8 107°; N5-C7-C8-F9 -179°", "relative_energy_kj_per_mol": 2.5}